# Electron affinities of radicals, calculated (isolated molecules, 298.15 K, ±2 kJ/mol)

radical: anion; electron affinity (kJ/mol)
[O]c1nc(-c2ccccc2)c[nH]1: [O-]c1nc(-c2ccccc2)c[nH]1; 216
OC1=NC(c2ccccc2)=C[N]1: Oc1nc(-c2ccccc2)c[n-]1; 238
Cc1c[nH]c(C([O])=O)n1: Cc1c[nH]c(C(=O)[O-])n1; 370